**Computed enthalpies of isomers of C11H21F3N2OS (isolated molecules, 298.15 K, machine-learned potential, ±0.03 eV)**

{"isomer": "CC(C)[C@H](C[C@@H]1CCS[C@@H](OC(F)(F)F)C1)NN", "delta_h_relative_to_the_lowest_isomer_listed_ev": 0.000}
{"isomer": "C[C@H]1O[C@@](C)([C@@](C)(CCNN)CC(F)(F)F)CS1", "delta_h_relative_to_the_lowest_isomer_listed_ev": 0.152}